# Electron affinities of radicals, calculated (gas phase, 298.15 K, ±1.9 kJ/mol)

{"radical": "[O]CC1=NCCO1", "anion": "[O-]CC1=NCCO1", "electron_affinity_kj_per_mol": 203.7}
{"radical": "[O]B(O)C1=NCCO1", "anion": "[O-]B(O)C1=NCCO1", "electron_affinity_kj_per_mol": 319.8}